Vibrations of C=CCN/C=C\c1ccc(OC)cc1, C12H15NO, calculated (isolated molecules, harmonic)

Frequencies (harmonic, cm-1): 24, 42, 64, 103, 107, 149, 160, 213, 255, 287, 298, 318, 330, 421, 430, 488, 522, 546, 562, 598, 642, 677, 703, 731, 746, 787, 831, 838, 858, 908, 941, 952, 962, 967, 982, 1020, 1030, 1049, 1084, 1113, 1131, 1183, 1187, 1199, 1213, 1224, 1246, 1286, 1317, 1329, 1339, 1350, 1387, 1429, 1440, 1454, 1479, 1485, 1504, 1506, 1518, 1557, 1618, 1662, 1691, 1702, 3020, 3034, 3070, 3086, 3142, 3153, 3157, 3168, 3177, 3182, 3190, 3205, 3217, 3241, 3554
Zero-point energy: 154.1 kcal/mol
Entropy at 298.15 K (vibrations below 60 cm^-1 counted as 60): 488.4 J/(mol K)
Rotational constants (GHz): 1.406, 0.304, 0.291